## Calculated isomers (gas phase, 298.15 K, ±1.1 kJ/mol)

### C11H10ClNO3

isomer: ΔH relative to the lowest isomer listed (kJ/mol)
CO[C@@H]1C(=O)NC(=O)[C@@H]1c1ccc(Cl)cc1: 7
CO[C@@H]1C(=O)NC(=O)[C@H]1c1ccc(Cl)cc1: 0

### C11H22BN3O3P2

CP(C)C[P@@](C)[C@]1(N)[C@@H](/C(=N/O)B(O)O)CC[C@@H]1C#N: 24
CP(C)C[P@@](C)[C@@]1(N)[C@@H](C#N)CC[C@H]1/C(=N/O)B(O)O: 16
CP(C)C[P@@](C)[C@@]1(N)[C@H](C#N)CC[C@@H]1/C(=N/O)B(O)O: 5
CP(C)C[P@@](C)[C@@]1(N)[C@H](C#N)CC[C@H]1/C(=N/O)B(O)O: 0

### C9H15NO

C#C[C@@H]1CCC[C@H](N(C)C)O1: 1
C#C[C@@H]1CCC[C@@H](N(C)C)O1: 0